## Tautomeric equilibria, computed (isolated molecules, 298.15 K, ±0.02 to 0.04 eV)

| tautomer A | tautomer B | ΔH (A to B) (eV) | ΔG (A to B) (eV) | B at equilibrium (%) |
| --- | --- | --- | --- | --- |
| C=C(O)c1cscc1CN | CC(=O)c1cscc1CN | -0.407 | -0.450 | >99 |
| CCOC1(C(=O)N=c2cc3ncsc3n[nH]2)CCCCCNC1C | CCOC1(C(=O)Nc2cc3ncsc3nn2)CCCCCNC1C | -0.618 | -0.632 | >99 |
| CCOC1(C(O)=Nc2cc3ncsc3nn2)CCCCCNC1C | CCOC1(C(=O)Nc2cc3ncsc3nn2)CCCCCNC1C | -0.445 | -0.451 | >99 |